**Tautomeric equilibria, calculated (gas phase, 298.15 K, machine-learned potential, ±0.02 eV)**

{"tautomer_a": "NCc1coc(Cc2ccccc2)n1", "tautomer_b": "NCC1=COC(=Cc2ccccc2)N1", "delta_h_a_to_b_ev": 0.838, "delta_g_a_to_b_ev": 0.845}
{"tautomer_a": "Oc1nc(Cl)cs1", "tautomer_b": "O=c1[nH]c(Cl)cs1", "delta_h_a_to_b_ev": -0.268, "delta_g_a_to_b_ev": -0.279}
{"tautomer_a": "CC(=O)NCNC(=O)NCS", "tautomer_b": "CC(=O)NCN=C(O)NCS", "delta_h_a_to_b_ev": 0.598, "delta_g_a_to_b_ev": 0.638}
{"tautomer_a": "CC(=O)NCNC(=O)NCS", "tautomer_b": "CC(=O)NCNC(O)=NCS", "delta_h_a_to_b_ev": 0.657, "delta_g_a_to_b_ev": 0.669}
{"tautomer_a": "CC(=O)NCNC(=O)NCS", "tautomer_b": "CC(O)=NCNC(O)=NCS", "delta_h_a_to_b_ev": 1.207, "delta_g_a_to_b_ev": 1.266}
{"tautomer_a": "CC(=O)NCNC(=O)NCS", "tautomer_b": "C=C(O)NCNC(=O)NCS", "delta_h_a_to_b_ev": 1.185, "delta_g_a_to_b_ev": 1.217}
{"tautomer_a": "ONc1cnn[nH]1", "tautomer_b": "ONc1cn[nH]n1", "delta_h_a_to_b_ev": -0.230, "delta_g_a_to_b_ev": -0.232}
{"tautomer_a": "ONc1cnn[nH]1", "tautomer_b": "ON=c1cn[nH][nH]1", "delta_h_a_to_b_ev": 0.436, "delta_g_a_to_b_ev": 0.461}
{"tautomer_a": "ONc1cnn[nH]1", "tautomer_b": "ONc1c[nH]nn1", "delta_h_a_to_b_ev": -0.083, "delta_g_a_to_b_ev": -0.079}
{"tautomer_a": "ONc1cnn[nH]1", "tautomer_b": "O=NC1=CNNN1", "delta_h_a_to_b_ev": 1.906, "delta_g_a_to_b_ev": 1.921}
{"tautomer_a": "CC(=O)ON=CC1CCC1", "tautomer_b": "C=C(O)ON=CC1CCC1", "delta_h_a_to_b_ev": 0.978, "delta_g_a_to_b_ev": 0.992}
{"tautomer_a": "C=CCNC(=O)NCC", "tautomer_b": "C=CCN=C(O)NCC", "delta_h_a_to_b_ev": 0.669, "delta_g_a_to_b_ev": 0.672}
{"tautomer_a": "C=CCNC(=O)NCC", "tautomer_b": "C=CCNC(O)=NCC", "delta_h_a_to_b_ev": 0.741, "delta_g_a_to_b_ev": 0.716}
{"tautomer_a": "C=Cc1cocc1OC(C)=O", "tautomer_b": "C=Cc1cocc1OC(=C)O", "delta_h_a_to_b_ev": 1.122, "delta_g_a_to_b_ev": 1.134}
{"tautomer_a": "O=CCC(CC(=O)O)C(F)(F)F", "tautomer_b": "O=CCC(C=C(O)O)C(F)(F)F", "delta_h_a_to_b_ev": 0.838, "delta_g_a_to_b_ev": 0.873}
{"tautomer_a": "O=CCC(CC(=O)O)C(F)(F)F", "tautomer_b": "O=C(O)CC(C=CO)C(F)(F)F", "delta_h_a_to_b_ev": 0.353, "delta_g_a_to_b_ev": 0.338}
{"tautomer_a": "O=CCC(CC(=O)O)C(F)(F)F", "tautomer_b": "OC=CC(C=C(O)O)C(F)(F)F", "delta_h_a_to_b_ev": 1.342, "delta_g_a_to_b_ev": 1.350}